**Heats of reaction (computed, isolated molecules, 298.15 K, ±0.4 to 1.2 kcal/mol)**

| reaction | reaction enthalpy (kcal/mol) | ΔG (kcal/mol) | log10 K |
| --- | --- | --- | --- |
| CC(CN)C(O)C#N = CC(C=O)CN + C#N | 17.3 | 5.7 | -4.2 |
| CC(Cl)(C=O)CN + Cl = CC(C=O)CN + ClCl | 31.4 | 30.6 | -22.5 |
| CC(CN)C(O)O = CC(C=O)CN + O | 8.1 | -3.3 | 2.5 |
| CC(C=O)C(N)Cl + Cl = CC(C=O)CN + ClCl | 34.2 | 33.5 | -24.6 |
| CC(CN)CO = CC(C=O)CN + [H][H] | 18.7 | 9.5 | -7.0 |
| CCC=O + CCN = CC(C=O)CN + C | -4.5 | -2.2 | 1.6 |
| CC(C=NO)CN + O = CC(C=O)CN + NO | 12.3 | 11.4 | -8.4 |
| COC(O)C(C)CN = CC(C=O)CN + CO | 14.3 | 0.8 | -0.6 |
| OCc1nc(O)c(Cl)[nH]1 + Cl = OCc1nc(O)c[nH]1 + ClCl | 24.9 | 24.7 | -18.1 |
| Oc1c[nH]c(C(O)Cl)n1 + Cl = OCc1nc(O)c[nH]1 + ClCl | 32.7 | 31.8 | -23.3 |
| O=Cc1nc(O)c[nH]1 + [H][H] = OCc1nc(O)c[nH]1 | -13.5 | -5.4 | 4.0 |
| O=[N+]([O-])c1[nH]c(CO)nc1O + O = OCc1nc(O)c[nH]1 + O[N+](=O)[O-] | 32.6 | 31.0 | -22.7 |
| CO + Cc1nc(O)c[nH]1 = OCc1nc(O)c[nH]1 + C | -4.9 | -2.4 | 1.8 |
| O=[N+]([O-])c1cc(F)oc1C(F)(F)F + O = Fc1ccc(C(F)(F)F)o1 + O[N+](=O)[O-] | 19.7 | 18.0 | -13.2 |
| O=[N+]([O-])c1cc(C(F)(F)F)oc1F + O = Fc1ccc(C(F)(F)F)o1 + O[N+](=O)[O-] | 21.7 | 20.4 | -15.0 |
| Fc1oc(C(F)(F)F)cc1Cl + Cl = Fc1ccc(C(F)(F)F)o1 + ClCl | 23.1 | 22.7 | -16.6 |
| Fc1cc(Cl)c(C(F)(F)F)o1 + Cl = Fc1ccc(C(F)(F)F)o1 + ClCl | 22.7 | 22.1 | -16.2 |
| Cc1ccc(F)o1 + FC(F)F = Fc1ccc(C(F)(F)F)o1 + C | 0.0 | 1.7 | -1.3 |
| C=C(CC)CCl = C=CC(=C)CCl + [H][H] | 27.9 | 19.6 | -14.4 |
| C=C(CCl)C(C)Cl = C=CC(=C)CCl + Cl | 14.0 | 3.3 | -2.5 |
| C=C(CCl)C1CC=CCC1 = C=CC(=C)CCl + C=CC=C | 36.6 | 21.9 | -16.1 |
| C=C(CCl)CCCl = C=CC(=C)CCl + Cl | 12.6 | 2.1 | -1.5 |
| C=CC(=C)C(Cl)Cl + Cl = C=CC(=C)CCl + ClCl | 24.9 | 24.1 | -17.7 |
| C=C(CCl)C(C)O = C=CC(=C)CCl + O | 8.9 | -2.0 | 1.4 |
| C=CC + C=CCCl = C=CC(=C)CCl + C | -8.1 | -5.6 | 4.1 |
| C=CC(Br)(CCl)CBr = C=CC(=C)CCl + BrBr | 24.0 | 12.6 | -9.2 |
| CCc1ccc(NCc2cc3cc(Cl)ccc3cn2)cc1F + Cl = CCc1ccc(NCc2cc3ccccc3cn2)cc1F + ClCl | 29.0 | 28.6 | -21.0 |
| CCc1ccc(NCc2cc3c([N+](=O)[O-])cccc3cn2)cc1F + O = CCc1ccc(NCc2cc3ccccc3cn2)cc1F + O[N+](=O)[O-] | 26.4 | 24.5 | -18.0 |
| Fc1cc(NCc2cc3ccccc3cn2)ccc1CCCl + Cl = CCc1ccc(NCc2cc3ccccc3cn2)cc1F + ClCl | 29.2 | 28.6 | -21.0 |
| CCc1ccc(NCc2ncc3ccccc3c2Cl)cc1F + Cl = CCc1ccc(NCc2cc3ccccc3cn2)cc1F + ClCl | 28.7 | 28.2 | -20.7 |
| CCc1cc([N+](=O)[O-])c(NCc2cc3ccccc3cn2)cc1F + O = CCc1ccc(NCc2cc3ccccc3cn2)cc1F + O[N+](=O)[O-] | 33.3 | 31.3 | -23.0 |
| CCc1ccc(NC(Cl)c2cc3ccccc3cn2)cc1F + Cl = CCc1ccc(NCc2cc3ccccc3cn2)cc1F + ClCl | 33.7 | 33.2 | -24.3 |
| O=[N+]([O-])c1nnc([N+](=O)[O-])n1C=CCl = O=[N+]([O-])c1nnc([N+](=O)[O-])n1C#CCl + [H][H] | 60.8 | 51.2 | -37.6 |
| Nc1nnc([N+](=O)[O-])n1C#CCl + 2 O = O=[N+]([O-])c1nnc([N+](=O)[O-])n1C#CCl + 3 [H][H] | 131.8 | 128.5 | -94.2 |
| COC(C)(O)c1cc(C=O)ccn1 = CC(=O)c1cc(C=O)ccn1 + CO | 8.7 | -4.9 | 3.6 |
| CC(=NO)c1cc(C=O)ccn1 + O = CC(=O)c1cc(C=O)ccn1 + NO | 11.4 | 10.0 | -7.3 |
| CC(=O)c1cc(C=NO)ccn1 + O = CC(=O)c1cc(C=O)ccn1 + NO | 14.2 | 12.9 | -9.4 |
| CC(O)(O)c1cc(C=O)ccn1 = CC(=O)c1cc(C=O)ccn1 + O | 4.2 | -7.6 | 5.6 |
| CC(=O)c1cc(C(O)O)ccn1 = CC(=O)c1cc(C=O)ccn1 + O | 5.3 | -6.1 | 4.5 |
| CN=C(C)c1cc(C=O)ccn1 + O = CC(=O)c1cc(C=O)ccn1 + CN | 1.9 | 0.9 | -0.7 |
| CN=Cc1ccnc(C(C)=O)c1 + O = CC(=O)c1cc(C=O)ccn1 + CN | 7.1 | 5.8 | -4.3 |
| CSc1nc(C(C)C)nc(-c2ccccc2)c1[N+](=O)[O-] + O = CSc1cc(-c2ccccc2)nc(C(C)C)n1 + O[N+](=O)[O-] | 21.3 | 19.6 | -14.3 |
| CC + CCc1nc(SC)cc(-c2ccccc2)n1 = CSc1cc(-c2ccccc2)nc(C(C)C)n1 + C | -4.3 | -3.1 | 2.3 |
| CSc1cc(-c2ccc(Cl)cc2)nc(C(C)C)n1 + Cl = CSc1cc(-c2ccccc2)nc(C(C)C)n1 + ClCl | 29.5 | 28.9 | -21.2 |
| CSc1cc(-c2ccccc2)nc(C(C)CCl)n1 + Cl = CSc1cc(-c2ccccc2)nc(C(C)C)n1 + ClCl | 29.1 | 28.2 | -20.7 |
| CC(C)c1nc(-c2ccccc2)cc(S(C)=O)n1 + O = CSc1cc(-c2ccccc2)nc(C(C)C)n1 + OO | 47.6 | 46.0 | -33.7 |
| CC(C)c1nc(SCCl)cc(-c2ccccc2)n1 + Cl = CSc1cc(-c2ccccc2)nc(C(C)C)n1 + ClCl | 25.9 | 24.8 | -18.2 |
| CSc1cc(-c2ccccc2Cl)nc(C(C)C)n1 + Cl = CSc1cc(-c2ccccc2)nc(C(C)C)n1 + ClCl | 26.7 | 25.9 | -19.0 |
| CSc1cc(-c2cccc([N+](=O)[O-])c2)nc(C(C)C)n1 + O = CSc1cc(-c2ccccc2)nc(C(C)C)n1 + O[N+](=O)[O-] | 30.3 | 28.6 | -21.0 |
| CC + CCC1CC(OC)CO1 = COC1COC(C(C)C)C1 + C | -4.3 | -3.2 | 2.3 |
| COC1CC(C(C)C)OC1Cl + Cl = COC1COC(C(C)C)C1 + ClCl | 35.2 | 34.5 | -25.3 |
| COC1COC(C(C)(C)Cl)C1 + Cl = COC1COC(C(C)C)C1 + ClCl | 33.2 | 32.1 | -23.5 |
| CCC + COC1COC(C)C1 = COC1COC(C(C)C)C1 + C | -4.4 | -2.4 | 1.8 |
| CC1(C(Cl)Cl)OCCO1 + Cl = CC1(CCl)OCCO1 + ClCl | 25.4 | 24.7 | -18.1 |
| CC1(CO)OCCO1 + Cl = CC1(CCl)OCCO1 + O | -4.2 | -4.7 | 3.5 |
| CC1(C)OCCO1 + CCl = CC1(CCl)OCCO1 + C | -2.8 | -1.6 | 1.1 |
| CC1(CCl)OCC(Cl)O1 + Cl = CC1(CCl)OCCO1 + ClCl | 33.4 | 32.7 | -24.0 |
| CC(CNC(=O)C(N)F)=NO + O = CC(=O)CNC(=O)C(N)F + NO | 10.2 | 8.4 | -6.2 |
| CC(=O)CN + NC(F)C(=O)O = CC(=O)CNC(=O)C(N)F + O | -8.6 | -6.8 | 5.0 |
| CC(=O)C(Cl)NC(=O)C(N)F + Cl = CC(=O)CNC(=O)C(N)F + ClCl | 27.9 | 27.2 | -19.9 |
| CN=C(C)CNC(=O)C(N)F + O = CC(=O)CNC(=O)C(N)F + CN | 0.9 | -0.6 | 0.4 |
| CC(O)(O)CNC(=O)C(N)F = CC(=O)CNC(=O)C(N)F + O | 7.0 | -6.1 | 4.4 |
| CC(O)(C#N)CNC(=O)C(N)F = CC(=O)CNC(=O)C(N)F + C#N | 12.3 | -0.5 | 0.4 |
| CC=O + CCNC(=O)C(N)F = CC(=O)CNC(=O)C(N)F + C | -9.6 | -7.8 | 5.7 |
| CC(O)CNC(=O)C(N)F = CC(=O)CNC(=O)C(N)F + [H][H] | 14.5 | 4.5 | -3.3 |
| CC(=O)Nc1nc(C(=O)O)c[nH]1 + CO = COC(=O)c1c[nH]c(NC(C)=O)n1 + O | -3.6 | -2.6 | 1.9 |
| CC(=O)Nc1nc(C(=O)OCCl)c[nH]1 + Cl = COC(=O)c1c[nH]c(NC(C)=O)n1 + ClCl | 28.5 | 27.5 | -20.2 |
| CC(=O)O + COC(=O)c1c[nH]c(N)n1 = COC(=O)c1c[nH]c(NC(C)=O)n1 + O | -6.4 | -4.6 | 3.4 |
| COC(=O)c1nc(NC(C)=O)[nH]c1Cl + Cl = COC(=O)c1c[nH]c(NC(C)=O)n1 + ClCl | 24.1 | 23.6 | -17.3 |
| COC(=O)c1c[nH]c(NC(=O)CCl)n1 + Cl = COC(=O)c1c[nH]c(NC(C)=O)n1 + ClCl | 25.6 | 24.5 | -17.9 |
| CC(=O)Nc1nc(C)c[nH]1 + COC=O = COC(=O)c1c[nH]c(NC(C)=O)n1 + C | -8.1 | -5.7 | 4.2 |
| COC(=O)c1nc(NC(C)=O)[nH]c1[N+](=O)[O-] + O = COC(=O)c1c[nH]c(NC(C)=O)n1 + O[N+](=O)[O-] | 21.2 | 19.9 | -14.6 |